Reaction thermochemistry, computed (gas phase, 298.15 K, ±2 to 5 kJ/mol)

{"reaction": "NCOC(=O)C(O)C1CC1 + hydrogen, [H][H] = CC(C)C(O)C(=O)OCN", "type": "opening of the three-membered ring with hydrogen", "reaction_enthalpy_kj_per_mol": -159.3, "gibbs_energy_of_reaction_kj_per_mol": -126.0}
{"reaction": "NCOC(=O)C(O)C1CC1 = NCOC(=O)C(=O)C1CC1 + hydrogen, [H][H]", "type": "loss of hydrogen from the alcohol", "reaction_enthalpy_kj_per_mol": 78.9, "gibbs_energy_of_reaction_kj_per_mol": 41.1}
{"reaction": "NCOC(=O)C(O)C1CC1 + hydrogen, [H][H] = CCCC(O)C(=O)OCN", "type": "opening of the three-membered ring with hydrogen", "reaction_enthalpy_kj_per_mol": -151.9, "gibbs_energy_of_reaction_kj_per_mol": -119.9}
{"reaction": "NCOC(=O)C(O)C1CC1 + chlorine, ClCl = NCOC(=O)C(O)(Cl)C1CC1 + hydrogen chloride, Cl", "type": "chlorination of a saturated carbon", "reaction_enthalpy_kj_per_mol": -129.1, "gibbs_energy_of_reaction_kj_per_mol": -124.9}
{"reaction": "NCOC(=O)C(O)C1CC1 + methane, C = CC(=O)OCN + hydroxymethylcyclopropane, OCC1CC1", "type": "exchange of groups with methane", "reaction_enthalpy_kj_per_mol": 24.7, "gibbs_energy_of_reaction_kj_per_mol": 11.1}
{"reaction": "NCOC(=O)C(O)C1CC1 = NCOC(=O)C=C1CC1 + water, O", "type": "loss of water", "reaction_enthalpy_kj_per_mol": 81.9, "gibbs_energy_of_reaction_kj_per_mol": 32.8}
{"reaction": "NCOC(=O)C(O)C1CC1 + methane, C = CC(O)C1CC1 + NCOC=O", "type": "exchange of groups with methane", "reaction_enthalpy_kj_per_mol": 35.7, "gibbs_energy_of_reaction_kj_per_mol": 25.9}
{"reaction": "NCOC(=O)C(O)C1CC1 + water, O = NCO + O=C(O)C(O)C1CC1", "type": "hydrolysis of the C(=O)-O bond", "reaction_enthalpy_kj_per_mol": 18.7, "gibbs_energy_of_reaction_kj_per_mol": 13.3}
{"reaction": "NC(=O)c1cccc(S(=O)(=O)c2ncccc2N)c1 + methane, C = Cc1cccc(S(=O)(=O)c2ncccc2N)c1 + formamide, NC=O", "type": "exchange of groups with methane", "reaction_enthalpy_kj_per_mol": 34.5, "gibbs_energy_of_reaction_kj_per_mol": 20.7}
{"reaction": "NC(=O)c1cccc(S(=O)(=O)c2ncccc2N)c1 + nitric acid, O[N+](=O)[O-] = NC(=O)c1cc(S(=O)(=O)c2ncccc2N)ccc1[N+](=O)[O-] + water, O", "type": "nitration of the aromatic ring with nitric acid", "reaction_enthalpy_kj_per_mol": -95.3, "gibbs_energy_of_reaction_kj_per_mol": -88.2}
{"reaction": "NC(=O)c1cccc(S(=O)(=O)c2ncccc2N)c1 + nitric acid, O[N+](=O)[O-] = NC(=O)c1cccc(S(=O)(=O)c2ncccc2N)c1[N+](=O)[O-] + water, O", "type": "nitration of the aromatic ring with nitric acid", "reaction_enthalpy_kj_per_mol": -85.4, "gibbs_energy_of_reaction_kj_per_mol": -76.1}
{"reaction": "NC(=O)c1cccc(S(=O)(=O)c2ncccc2N)c1 + water, O = ammonia, N + Nc1cccnc1S(=O)(=O)c1cccc(C(=O)O)c1", "type": "hydrolysis of the C(=O)-N bond", "reaction_enthalpy_kj_per_mol": 3.5, "gibbs_energy_of_reaction_kj_per_mol": 4.5}
{"reaction": "NC(=O)c1cccc(S(=O)(=O)c2ncccc2N)c1 + chlorine, ClCl = NC(=O)c1cccc(S(=O)(=O)c2nc(Cl)ccc2N)c1 + hydrogen chloride, Cl", "type": "chlorination of the aromatic ring", "reaction_enthalpy_kj_per_mol": -126.3, "gibbs_energy_of_reaction_kj_per_mol": -122.9}
{"reaction": "NC(=O)c1cccc(S(=O)(=O)c2ncccc2N)c1 + chlorine, ClCl = NC(=O)c1cccc(S(=O)(=O)c2ncc(Cl)cc2N)c1 + hydrogen chloride, Cl", "type": "chlorination of the aromatic ring", "reaction_enthalpy_kj_per_mol": -118.5, "gibbs_energy_of_reaction_kj_per_mol": -115.6}
{"reaction": "COC(=O)c1cccc(C(=O)OCS)c1 + chlorine, ClCl = O=C(OCS)c1cccc(C(=O)OCCl)c1 + hydrogen chloride, Cl", "type": "chlorination of a saturated carbon", "reaction_enthalpy_kj_per_mol": -111.1, "gibbs_energy_of_reaction_kj_per_mol": -108.4}
{"reaction": "COC(=O)c1cccc(C(=O)OCS)c1 + methane, C = COC(=O)c1cccc(C)c1 + O=COCS", "type": "exchange of groups with methane", "reaction_enthalpy_kj_per_mol": 41.6, "gibbs_energy_of_reaction_kj_per_mol": 28.4}
{"reaction": "COC(=O)c1cccc(C(=O)OCS)c1 + chlorine, ClCl = COC(=O)c1cccc(C(=O)OC(S)Cl)c1 + hydrogen chloride, Cl", "type": "chlorination of a saturated carbon", "reaction_enthalpy_kj_per_mol": -105.5, "gibbs_energy_of_reaction_kj_per_mol": -102.6}
{"reaction": "COC(=O)c1cccc(C(=O)OCS)c1 + nitric acid, O[N+](=O)[O-] = COC(=O)c1ccc([N+](=O)[O-])c(C(=O)OCS)c1 + water, O", "type": "nitration of the aromatic ring with nitric acid", "reaction_enthalpy_kj_per_mol": -93.5, "gibbs_energy_of_reaction_kj_per_mol": -87.0}
{"reaction": "COC(=O)c1cccc(C(=O)OCS)c1 + chlorine, ClCl = COC(=O)c1cc(Cl)cc(C(=O)OCS)c1 + hydrogen chloride, Cl", "type": "chlorination of the aromatic ring", "reaction_enthalpy_kj_per_mol": -117.7, "gibbs_energy_of_reaction_kj_per_mol": -115.2}
{"reaction": "COC(=O)c1cccc(C(=O)OCS)c1 + nitric acid, O[N+](=O)[O-] = COC(=O)c1cc(C(=O)OCS)ccc1[N+](=O)[O-] + water, O", "type": "nitration of the aromatic ring with nitric acid", "reaction_enthalpy_kj_per_mol": -92.6, "gibbs_energy_of_reaction_kj_per_mol": -86.0}
{"reaction": "COC(=O)c1cccc(C(=O)OCS)c1 + water, O = methanol, CO + O=C(O)c1cccc(C(=O)OCS)c1", "type": "hydrolysis of the C(=O)-O bond", "reaction_enthalpy_kj_per_mol": 21.5, "gibbs_energy_of_reaction_kj_per_mol": 16.3}
{"reaction": "COC(=O)c1cccc(C(=O)OCS)c1 + water, O = COC(=O)c1cccc(C(=O)O)c1 + OCS", "type": "hydrolysis of the C(=O)-O bond", "reaction_enthalpy_kj_per_mol": 13.9, "gibbs_energy_of_reaction_kj_per_mol": 5.6}
{"reaction": "C#Cc1c(Cl)cccc1CO = C#Cc1c(Cl)cccc1C=O + hydrogen, [H][H]", "type": "loss of hydrogen from the alcohol", "reaction_enthalpy_kj_per_mol": 66.9, "gibbs_energy_of_reaction_kj_per_mol": 31.5}
{"reaction": "C#Cc1c(Cl)cccc1CO + chlorine, ClCl = C#Cc1c(Cl)ccc(Cl)c1CO + hydrogen chloride, Cl", "type": "chlorination of the aromatic ring", "reaction_enthalpy_kj_per_mol": -115.9, "gibbs_energy_of_reaction_kj_per_mol": -112.2}
{"reaction": "C#Cc1c(Cl)cccc1CO + nitric acid, O[N+](=O)[O-] = C#Cc1c(Cl)cc([N+](=O)[O-])cc1CO + water, O", "type": "nitration of the aromatic ring with nitric acid", "reaction_enthalpy_kj_per_mol": -120.7, "gibbs_energy_of_reaction_kj_per_mol": -114.9}
{"reaction": "C#Cc1c(Cl)cccc1CO + hydrogen, [H][H] = C=Cc1c(Cl)cccc1CO", "type": "hydrogenation of the C#C bond to C=C", "reaction_enthalpy_kj_per_mol": -161.5, "gibbs_energy_of_reaction_kj_per_mol": -122.8}
{"reaction": "C#Cc1c(Cl)cccc1CO + methane, C = C#Cc1c(C)cccc1Cl + methanol, CO", "type": "exchange of groups with methane", "reaction_enthalpy_kj_per_mol": 17.0, "gibbs_energy_of_reaction_kj_per_mol": 8.6}
{"reaction": "C#Cc1c(Cl)cccc1CO + methane, C = acetylene, C#C + Cc1c(Cl)cccc1CO", "type": "exchange of groups with methane", "reaction_enthalpy_kj_per_mol": 31.1, "gibbs_energy_of_reaction_kj_per_mol": 30.4}
{"reaction": "C#Cc1c(Cl)cccc1CO + nitric acid, O[N+](=O)[O-] = C#Cc1c(Cl)ccc([N+](=O)[O-])c1CO + water, O", "type": "nitration of the aromatic ring with nitric acid", "reaction_enthalpy_kj_per_mol": -111.8, "gibbs_energy_of_reaction_kj_per_mol": -102.7}
{"reaction": "C#Cc1c(Cl)cccc1CO + chlorine, ClCl = C#Cc1c(Cl)cccc1C(O)Cl + hydrogen chloride, Cl", "type": "chlorination of a saturated carbon", "reaction_enthalpy_kj_per_mol": -134.9, "gibbs_energy_of_reaction_kj_per_mol": -130.9}
{"reaction": "C=CC=C(C(=C)C)C(=O)CC#N + 1,3-butadiene, C=CC=C = C=C(C)C(=CC1CC=CCC1)C(=O)CC#N", "type": "Diels-Alder reaction with 1,3-butadiene", "reaction_enthalpy_kj_per_mol": -151.5, "gibbs_energy_of_reaction_kj_per_mol": -89.7}
{"reaction": "C=CC=C(C(=C)C)C(=O)CC#N + 1,3-butadiene, C=CC=C = C=CC1CC=CCC1(C(=C)C)C(=O)CC#N", "type": "Diels-Alder reaction with 1,3-butadiene", "reaction_enthalpy_kj_per_mol": -125.4, "gibbs_energy_of_reaction_kj_per_mol": -58.2}
{"reaction": "C=CC=C(C(=C)C)C(=O)CC#N + hydrogen cyanide, C#N = C=CC=C(C(=C)C)C(O)(C#N)CC#N", "type": "addition of hydrogen cyanide to the carbonyl group", "reaction_enthalpy_kj_per_mol": -33.4, "gibbs_energy_of_reaction_kj_per_mol": 14.9}
{"reaction": "C=CC=C(C(=C)C)C(=O)CC#N + hydrogen, [H][H] = C=C(C)C(=CCC)C(=O)CC#N", "type": "hydrogenation of the C=C bond", "reaction_enthalpy_kj_per_mol": -107.4, "gibbs_energy_of_reaction_kj_per_mol": -73.0}
{"reaction": "C=CC=C(C(=C)C)C(=O)CC#N + water, O = C=C(C)C(=CC(C)O)C(=O)CC#N", "type": "addition of water to the C=C bond", "reaction_enthalpy_kj_per_mol": -29.3, "gibbs_energy_of_reaction_kj_per_mol": 18.4}
{"reaction": "C=CC=C(C(=C)C)C(=O)CC#N + water, O = C=CC=C(C(=C)C)C(=O)CC(N)=O", "type": "addition of water to the C≡N bond", "reaction_enthalpy_kj_per_mol": -87.7, "gibbs_energy_of_reaction_kj_per_mol": -37.7}
{"reaction": "C=CC=C(C(=C)C)C(=O)CC#N + methane, C = propene, C=CC + C=CC=C(C)C(=O)CC#N", "type": "exchange of groups with methane", "reaction_enthalpy_kj_per_mol": 20.3, "gibbs_energy_of_reaction_kj_per_mol": 8.9}
{"reaction": "C=CC=C(C(=C)C)C(=O)CC#N + water, O = C=CC=C(C(=C)C)C(O)(O)CC#N", "type": "hydration of the carbonyl group", "reaction_enthalpy_kj_per_mol": -19.9, "gibbs_energy_of_reaction_kj_per_mol": 29.6}
{"reaction": "CC1CCCC(C)C1 + chlorine, ClCl = CC1CCCC(C)(Cl)C1 + hydrogen chloride, Cl", "type": "chlorination of a saturated carbon", "reaction_enthalpy_kj_per_mol": -142.8, "gibbs_energy_of_reaction_kj_per_mol": -138.7}
{"reaction": "CC1CCCC(C)C1 + chlorine, ClCl = CC1CC(C)CC(Cl)C1 + hydrogen chloride, Cl", "type": "chlorination of a saturated carbon", "reaction_enthalpy_kj_per_mol": -135.8, "gibbs_energy_of_reaction_kj_per_mol": -133.8}
{"reaction": "CC1CCN(C(F)(F)F)C(=O)C1 + chlorine, ClCl = CC1(Cl)CCN(C(F)(F)F)C(=O)C1 + hydrogen chloride, Cl", "type": "chlorination of a saturated carbon", "reaction_enthalpy_kj_per_mol": -135.2, "gibbs_energy_of_reaction_kj_per_mol": -130.2}
{"reaction": "CC1CCN(C(F)(F)F)C(=O)C1 + chlorine, ClCl = CC1CC(=O)N(C(F)(F)F)C(Cl)C1 + hydrogen chloride, Cl", "type": "chlorination of a saturated carbon", "reaction_enthalpy_kj_per_mol": -128.8, "gibbs_energy_of_reaction_kj_per_mol": -124.5}
{"reaction": "OCc1nnno1 + methane, C = methanol, CO + Cc1nnno1", "type": "exchange of groups with methane", "reaction_enthalpy_kj_per_mol": 6.1, "gibbs_energy_of_reaction_kj_per_mol": -1.8}
{"reaction": "OCc1nnno1 = O=Cc1nnno1 + hydrogen, [H][H]", "type": "loss of hydrogen from the alcohol", "reaction_enthalpy_kj_per_mol": 99.2, "gibbs_energy_of_reaction_kj_per_mol": 64.4}
{"reaction": "OCc1nnno1 + chlorine, ClCl = OC(Cl)c1nnno1 + hydrogen chloride, Cl", "type": "chlorination of a saturated carbon", "reaction_enthalpy_kj_per_mol": -120.5, "gibbs_energy_of_reaction_kj_per_mol": -116.8}
{"reaction": "NCc1cccc2ccc(CO)cc12 = NCc1cccc2ccc(C=O)cc12 + hydrogen, [H][H]", "type": "loss of hydrogen from the alcohol", "reaction_enthalpy_kj_per_mol": 58.0, "gibbs_energy_of_reaction_kj_per_mol": 22.8}
{"reaction": "NCc1cccc2ccc(CO)cc12 + chlorine, ClCl = NCc1cccc2ccc(CO)c(Cl)c12 + hydrogen chloride, Cl", "type": "chlorination of the aromatic ring", "reaction_enthalpy_kj_per_mol": -96.0, "gibbs_energy_of_reaction_kj_per_mol": -90.1}
{"reaction": "NCc1cccc2ccc(CO)cc12 + chlorine, ClCl = NCc1cccc2ccc(C(O)Cl)cc12 + hydrogen chloride, Cl", "type": "chlorination of a saturated carbon", "reaction_enthalpy_kj_per_mol": -137.9, "gibbs_energy_of_reaction_kj_per_mol": -134.2}
{"reaction": "NCc1cccc2ccc(CO)cc12 + methane, C = methanol, CO + Cc1ccc2cccc(CN)c2c1", "type": "exchange of groups with methane", "reaction_enthalpy_kj_per_mol": 20.4, "gibbs_energy_of_reaction_kj_per_mol": 10.9}
{"reaction": "NCc1cccc2ccc(CO)cc12 + nitric acid, O[N+](=O)[O-] = NCc1c([N+](=O)[O-])ccc2ccc(CO)cc12 + water, O", "type": "nitration of the aromatic ring with nitric acid", "reaction_enthalpy_kj_per_mol": -118.0, "gibbs_energy_of_reaction_kj_per_mol": -110.8}
{"reaction": "NCc1cccc2ccc(CO)cc12 + nitric acid, O[N+](=O)[O-] = NCc1cccc2cc([N+](=O)[O-])c(CO)cc12 + water, O", "type": "nitration of the aromatic ring with nitric acid", "reaction_enthalpy_kj_per_mol": -123.2, "gibbs_energy_of_reaction_kj_per_mol": -113.7}
{"reaction": "NCc1cccc2ccc(CO)cc12 + methane, C = methylamine, CN + Cc1cccc2ccc(CO)cc12", "type": "exchange of groups with methane", "reaction_enthalpy_kj_per_mol": 15.6, "gibbs_energy_of_reaction_kj_per_mol": 6.9}
{"reaction": "NCc1cccc2ccc(CO)cc12 + chlorine, ClCl = NC(Cl)c1cccc2ccc(CO)cc12 + hydrogen chloride, Cl", "type": "chlorination of a saturated carbon", "reaction_enthalpy_kj_per_mol": -138.7, "gibbs_energy_of_reaction_kj_per_mol": -134.8}
{"reaction": "N#CCCCCC#N + methane, C = CCC#N + CCCC#N", "type": "exchange of groups with methane", "reaction_enthalpy_kj_per_mol": 10.5, "gibbs_energy_of_reaction_kj_per_mol": -1.0}
{"reaction": "N#CCCCCC#N + methane, C = acetonitrile, CC#N + CCCCC#N", "type": "exchange of groups with methane", "reaction_enthalpy_kj_per_mol": 7.7, "gibbs_energy_of_reaction_kj_per_mol": -0.8}
{"reaction": "N#CCCCCC#N + chlorine, ClCl = N#CCCCC(Cl)C#N + hydrogen chloride, Cl", "type": "chlorination of a saturated carbon", "reaction_enthalpy_kj_per_mol": -98.2, "gibbs_energy_of_reaction_kj_per_mol": -98.2}
{"reaction": "N#CCCCCC#N + chlorine, ClCl = N#CCCC(Cl)CC#N + hydrogen chloride, Cl", "type": "chlorination of a saturated carbon", "reaction_enthalpy_kj_per_mol": -121.2, "gibbs_energy_of_reaction_kj_per_mol": -120.6}
{"reaction": "N#CCCCCC#N + water, O = N#CCCCCC(N)=O", "type": "addition of water to the C≡N bond", "reaction_enthalpy_kj_per_mol": -77.4, "gibbs_energy_of_reaction_kj_per_mol": -29.3}
{"reaction": "CC(=O)c1cncc(N)c1 + chlorine, ClCl = CC(=O)c1cnc(Cl)c(N)c1 + hydrogen chloride, Cl", "type": "chlorination of the aromatic ring", "reaction_enthalpy_kj_per_mol": -135.2, "gibbs_energy_of_reaction_kj_per_mol": -132.4}
{"reaction": "CC(=O)c1cncc(N)c1 + nitric acid, O[N+](=O)[O-] = CC(=O)c1cncc(N)c1[N+](=O)[O-] + water, O", "type": "nitration of the aromatic ring with nitric acid", "reaction_enthalpy_kj_per_mol": -99.0, "gibbs_energy_of_reaction_kj_per_mol": -92.1}
{"reaction": "CC(=O)c1cncc(N)c1 + chlorine, ClCl = Nc1cncc(C(=O)CCl)c1 + hydrogen chloride, Cl", "type": "chlorination of a saturated carbon", "reaction_enthalpy_kj_per_mol": -99.1, "gibbs_energy_of_reaction_kj_per_mol": -96.0}
{"reaction": "CC(=O)c1cncc(N)c1 + methylamine, CN = CN=C(C)c1cncc(N)c1 + water, O", "type": "imine formation with methylamine", "reaction_enthalpy_kj_per_mol": 0.0, "gibbs_energy_of_reaction_kj_per_mol": 5.1}
{"reaction": "CC(=O)c1cncc(N)c1 + hydrogen cyanide, C#N = CC(O)(C#N)c1cncc(N)c1", "type": "addition of hydrogen cyanide to the carbonyl group", "reaction_enthalpy_kj_per_mol": -31.4, "gibbs_energy_of_reaction_kj_per_mol": 16.7}
{"reaction": "CC(=O)c1cncc(N)c1 + hydrogen, [H][H] = CC(O)c1cncc(N)c1", "type": "hydrogenation of the C=O bond", "reaction_enthalpy_kj_per_mol": -51.1, "gibbs_energy_of_reaction_kj_per_mol": -14.6}
{"reaction": "CC(=O)c1cncc(N)c1 + nitric acid, O[N+](=O)[O-] = CC(=O)c1cc(N)cnc1[N+](=O)[O-] + water, O", "type": "nitration of the aromatic ring with nitric acid", "reaction_enthalpy_kj_per_mol": -103.1, "gibbs_energy_of_reaction_kj_per_mol": -97.7}
{"reaction": "CC(=O)c1cncc(N)c1 + methanol, CO = COC(C)(O)c1cncc(N)c1", "type": "addition of methanol to the carbonyl group", "reaction_enthalpy_kj_per_mol": -29.2, "gibbs_energy_of_reaction_kj_per_mol": 26.4}
{"reaction": "C[Si](C)(C)c1cc(N)ccn1 + chlorine, ClCl = C[Si](C)(C)c1cc(N)cc(Cl)n1 + hydrogen chloride, Cl", "type": "chlorination of the aromatic ring", "reaction_enthalpy_kj_per_mol": -133.1, "gibbs_energy_of_reaction_kj_per_mol": -130.8}
{"reaction": "C[Si](C)(C)c1cc(N)ccn1 + nitric acid, O[N+](=O)[O-] = C[Si](C)(C)c1nccc(N)c1[N+](=O)[O-] + water, O", "type": "nitration of the aromatic ring with nitric acid", "reaction_enthalpy_kj_per_mol": -123.2, "gibbs_energy_of_reaction_kj_per_mol": -115.1}
{"reaction": "C[Si](C)(C)c1cc(N)ccn1 + nitric acid, O[N+](=O)[O-] = C[Si](C)(C)c1cc(N)cc([N+](=O)[O-])n1 + water, O", "type": "nitration of the aromatic ring with nitric acid", "reaction_enthalpy_kj_per_mol": -127.7, "gibbs_energy_of_reaction_kj_per_mol": -121.7}
{"reaction": "C[Si](C)(C)c1cc(N)ccn1 + chlorine, ClCl = C[Si](C)(C)c1cc(N)c(Cl)cn1 + hydrogen chloride, Cl", "type": "chlorination of the aromatic ring", "reaction_enthalpy_kj_per_mol": -126.4, "gibbs_energy_of_reaction_kj_per_mol": -124.1}
{"reaction": "C[Si](C)(C)c1cc(N)ccn1 + chlorine, ClCl = C[Si](C)(CCl)c1cc(N)ccn1 + hydrogen chloride, Cl", "type": "chlorination of a saturated carbon", "reaction_enthalpy_kj_per_mol": -109.3, "gibbs_energy_of_reaction_kj_per_mol": -107.6}